# Electron affinities of radicals, calculated (isolated molecules, 298.15 K, machine-learned potential, ±0.6 kcal/mol)

| radical | anion | electron affinity (kcal/mol) |
| --- | --- | --- |
| O=[N+]([O-])C1=N[N]C(c2ccccc2)=C1 | O=[N+]([O-])c1cc(-c2ccccc2)[n-]n1 | 89.2 |